Bond dissociation enthalpies, computed (isolated molecules, 298.15 K, ±2 kJ/mol):

C1CCOCSCC1

| bond | radicals formed | bond dissociation enthalpy (kJ/mol) |
| --- | --- | --- |
| C-H | [CH]1CCCCOCS1 + [H] | 389.6 |
| C-H | [CH]1OCCCCCS1 + [H] | 389.7 |
| C-H | [CH]1CCCSCOC1 + [H] | 395.4 |
| C-H | [CH]1CCCCSCO1 + [H] | 395.7 |
| C-H | [CH]1CCCOCSC1 + [H] | 396.3 |
| C-H | [CH]1CCOCSCC1 + [H] | 401.8 |

BrCC=Cc1cccc(Cc2ccccc2)c1

| bond | radicals formed | bond dissociation enthalpy (kJ/mol) |
| --- | --- | --- |
| C-Br | [Br] + [CH2]C=Cc1cccc(Cc2ccccc2)c1 | 217.9 |
| C-H | Br[CH]C=Cc1cccc(Cc2ccccc2)c1 + [H] | 344.3 |
| C-H | BrCC=Cc1cccc([CH]c2ccccc2)c1 + [H] | 348.0 |
| C-C | BrCC=Cc1c[c]ccc1 + [CH2]c1ccccc1 | 380.6 |
| C-C | [CH2]c1cccc(C=CCBr)c1 + [c]1ccccc1 | 380.8 |
| C-C | [CH2]Br + [CH]=Cc1cccc(Cc2ccccc2)c1 | 425.0 |
| C-H | BrCC=[C]c1cccc(Cc2ccccc2)c1 + [H] | 438.2 |
| C-H | BrC[C]=Cc1cccc(Cc2ccccc2)c1 + [H] | 458.4 |
| C-H | BrCC=Cc1[c]c(Cc2ccccc2)ccc1 + [H] | 465.4 |
| C-H | BrCC=Cc1[c]ccc(Cc2ccccc2)c1 + [H] | 470.8 |
| C-H | BrCC=Cc1cccc(Cc2c[c]ccc2)c1 + [H] | 470.9 |
| C-H | BrCC=Cc1c[c]cc(Cc2ccccc2)c1 + [H] | 471.3 |
| C-H | BrCC=Cc1cccc(Cc2[c]cccc2)c1 + [H] | 471.6 |
| C-H | BrCC=Cc1cccc(Cc2cc[c]cc2)c1 + [H] | 472.6 |
| C-H | BrCC=Cc1cc[c]c(Cc2ccccc2)c1 + [H] | 472.8 |
| C-C | [CH]=CCBr + [c]1cccc(Cc2ccccc2)c1 | 492.4 |